Reaction thermochemistry, computed (gas phase, 298.15 K, machine-learned potential, ±0.6 kcal/mol):

reaction: type | reaction enthalpy (kcal/mol) | ΔG (kcal/mol)
COc1cncc(CO)c1 + ClCl -> COc1cncc(C(O)Cl)c1 + Cl: chlorination of a saturated carbon | -32.7 | -31.8
COc1cncc(CO)c1 -> COc1cncc(C=O)c1 + [H][H]: loss of hydrogen from the alcohol | 14.2 | 5.9
CCCC#CC1CC1 + ClCl -> ClCCCC#CC1CC1 + Cl: chlorination of a saturated carbon | -29.4 | -28.5
CCCC#CC1CC1 + [H][H] -> CCCC=CC1CC1: hydrogenation of the C#C bond to C=C | -38.3 | -28.9
COc1ccc(C2CC=CCC2)cc1 + O -> COc1ccc(C2CCC(O)CC2)cc1: addition of water to the C=C bond | -10.5 | 1.0
COc1ccc(C2CC=CCC2)cc1 + BrBr -> COc1ccc(C2CCC(Br)C(Br)C2)cc1: addition of bromine to the C=C bond | -29.8 | -17.4